Computed reaction enthalpies from bond strengths (gas phase, 298.15 K, bond dissociation enthalpies in kJ/mol, machine-learned potential, ±2 kJ/mol):

O=C(O)C=CCOO + Cl -> OOCC=CCl + O=CO
Broken: C-C in O=C(O)C=CCOO 439, Cl-H in Cl 431
Formed: C-Cl in OOCC=CCl 399, C-H in O=CO 412
ΔH = 870 - 811 = 59 kJ/mol

O=C(C=CO)CC1CC1 + O -> OCC1CC1 + O=CC=CO
Broken: C-C in O=C(C=CO)CC1CC1 356, O-H in O 496
Formed: C-O in OCC1CC1 385, C-H in O=CC=CO 390
ΔH = 852 - 775 = 77 kJ/mol